Reaction thermochemistry (computed, gas phase, 298.15 K, ±0.02 to 0.05 eV)

reaction: reaction enthalpy (eV) | ΔG (eV) | log10 K
C#Cc1cccc(C(=O)OC(F)(F)F)c1S + O[N+](=O)[O-] = C#Cc1ccc([N+](=O)[O-])c(C(=O)OC(F)(F)F)c1S + O: -0.973 | -0.911 | 15.4
C#Cc1cccc(C(=O)OC(F)(F)F)c1S + C = C#C + Cc1cccc(C(=O)OC(F)(F)F)c1S: 0.273 | 0.271 | -4.6
C#Cc1cccc(C(=O)OC(F)(F)F)c1S + ClCl = C#Cc1c(Cl)ccc(C(=O)OC(F)(F)F)c1S + Cl: -1.209 | -1.183 | 20.0
C#Cc1cccc(C(=O)OC(F)(F)F)c1S + C = C#Cc1cccc(C)c1S + O=COC(F)(F)F: 0.278 | 0.146 | -2.5
CSCOC(=O)C(N)Cl + ClCl = CSCOC(=O)C(N)(Cl)Cl + Cl: -1.049 | -0.997 | 16.9
CSCOC(=O)C(N)Cl + ClCl = NC(Cl)C(=O)OCSCCl + Cl: -1.163 | -1.114 | 18.8
CSCOC(=O)C(N)Cl + O = CSCO + NC(Cl)C(=O)O: 0.103 | 0.036 | -0.6
CSCOC(=O)C(N)Cl + C = CSCOC(C)=O + NCCl: 0.037 | -0.088 | 1.5
CC(=O)OCS(C)=O + ClCl = CC(=O)OCS(=O)CCl + Cl: -1.051 | -1.033 | 17.5
CC(=O)OCS(C)=O + ClCl = CC(=O)OC(Cl)S(C)=O + Cl: -1.245 | -1.224 | 20.7
CC(=O)OCS(C)=O + C = CC + CS(=O)COC=O: 0.458 | 0.430 | -7.3
CC(=O)OCS(C)=O + O = CC(=O)O + CS(=O)CO: -0.082 | -0.129 | 2.2
CSc1noc(S(=O)(=O)c2cncc(CCO)c2)n1 + C = CCc1cncc(S(=O)(=O)c2nc(SC)no2)c1 + CO: 0.254 | 0.157 | -2.7
CSc1noc(S(=O)(=O)c2cncc(CCO)c2)n1 = CSc1noc(S(=O)(=O)c2cncc(CC=O)c2)n1 + [H][H]: 0.828 | 0.453 | -7.7
CSc1noc(S(=O)(=O)c2cncc(CCO)c2)n1 + O[N+](=O)[O-] = CSc1noc(S(=O)(=O)c2cc(CCO)cnc2[N+](=O)[O-])n1 + O: -0.981 | -0.899 | 15.2
CSc1noc(S(=O)(=O)c2cncc(CCO)c2)n1 + ClCl = CSc1noc(S(=O)(=O)c2cc(CCO)cnc2Cl)n1 + Cl: -1.190 | -1.146 | 19.4